A relaxed molecule: calculated positions (Å); atoms in the order of the SMILES, hydrogens last

CC(=O)O[C@H]1CCO1

Double bond: C2=O3

| atom | x (Å) | y (Å) | z (Å) |
| --- | --- | --- | --- |
| C1 | 2.325 | 1.186 | 1.201 |
| C2 | 1.480 | 0.895 | 0.001 |
| O3 | 1.585 | 1.411 | -1.078 |
| O4 | 0.552 | -0.055 | 0.290 |
| C5 | -0.347 | -0.367 | -0.763 |
| C6 | -1.262 | -1.515 | -0.358 |
| C7 | -2.360 | -0.444 | -0.344 |
| O8 | -1.424 | 0.551 | -0.827 |
| H9 | 1.696 | 1.578 | 1.997 |
| H10 | 3.087 | 1.912 | 0.939 |
| H11 | 2.782 | 0.268 | 1.562 |
| H12 | 0.205 | -0.413 | -1.697 |
| H13 | -1.379 | -2.282 | -1.115 |
| H14 | -1.013 | -1.960 | 0.600 |
| H15 | -3.178 | -0.587 | -1.047 |
| H16 | -2.752 | -0.180 | 0.637 |